**Computed geometry (gas phase, Å, at the energy minimum)**

**C[Si](C)(C)[C@H]1CC(=O)OC1=O, C7H12O3Si**

23
C[Si](C)(C)[C@H]1CC(=O)OC1=O C7H12O3Si
C -1.94 1.31 0.05
O 1.69 -2.13 -0.66
C 1.25 -1.60 0.54
H -2.61 0.93 0.82
H -2.01 2.40 0.07
H -0.72 -1.44 1.28
H 1.97 1.03 -0.84
H 0.92 2.40 -1.14
H 0.51 2.51 1.99
C -0.63 -1.76 -0.90
O 1.99 -1.52 1.47
H -1.16 -1.10 -1.58
H -0.25 1.14 2.81
C 0.65 -2.21 -1.57
C 0.43 1.42 2.01
C -0.16 -1.12 0.40
O 0.82 -2.59 -2.68
Si -0.18 0.79 0.37
H -2.30 0.97 -0.92
H 0.64 0.88 -1.98
H -1.25 -2.64 -0.75
C 0.94 1.32 -1.03
H 1.41 1.01 2.24

Rotational constants (GHz): 1.434, 0.760, 0.621

**Nc1ccc(N[C@H](Cl)C(=O)O)cc1, C8H9ClN2O2**

22
Nc1ccc(N[C@H](Cl)C(=O)O)cc1 C8H9ClN2O2
H -0.58 -0.28 -2.15
H 1.60 -0.37 0.78
O 0.29 -1.57 -3.86
C 1.08 -1.86 -3.01
C -0.31 0.03 -0.13
C -1.55 0.63 0.07
H 1.55 -1.82 -0.89
N -0.07 -0.63 -1.35
H -2.83 1.72 1.39
H -2.29 0.61 -0.73
C -1.86 1.26 1.26
H 1.93 -3.18 -4.02
O 2.00 -2.82 -3.12
C 1.16 -1.17 -1.66
C 0.62 0.06 0.91
Cl 2.54 0.07 -1.90
H -0.47 2.19 4.06
C 0.30 0.68 2.11
N -1.27 1.87 3.54
C -0.93 1.29 2.31
H -1.96 2.60 3.47
H 1.04 0.69 2.91

Rotational constants (GHz): 1.788, 0.325, 0.296